**Computed electron affinities of radicals (gas phase, 298.15 K, machine-learned potential, ±0.02 eV)**

{"radical": "COC1CCCC1C[NH]", "anion": "COC1CCCC1C[NH-]", "electron_affinity_ev": 0.954}
{"radical": "COC1CCCC1[NH]", "anion": "COC1CCCC1[NH-]", "electron_affinity_ev": 1.010}